Isomers (computed, gas phase, 298.15 K, ±1.3 kJ/mol)

C11H14S

isomer	ΔH relative to the lowest isomer listed (kJ/mol)
SC/C=C/CCc1ccccc1	0.0
S[C@H]1CC[C@@H]1Cc1ccccc1	11.7
C=C[C@H]1CC[C@@H](c2cccs2)C1	23.1

C13H18N2O4S3

isomer	ΔH relative to the lowest isomer listed (kJ/mol)
O=S(=O)(c1onc2c1SCCCC2)[C@H]1CC[C@H](/C=N\O)CS1	0.0
O=S(=O)(c1onc2c1SCCCC2)[C@H]1CC[C@@H](/C=N/O)CS1	5.0
O=S(=O)(c1onc2c1SCCCC2)[C@H]1CC[C@@H](/C=N\O)CS1	7.5
O=S(=O)(c1onc2c1SCCCC2)[C@H]1CC[C@H](/C=N/O)CS1	14.3

C8H13N5O3S

isomer	ΔH relative to the lowest isomer listed (kJ/mol)
O=S(=O)([C@H]1CNc2[nH]nnc2C1)[C@H]1CCNO1	0.0
O=S(=O)([C@H]1CNc2[nH]nnc2C1)[C@@H]1CCNO1	10.7

C10H16N6O2

isomer	ΔH relative to the lowest isomer listed (kJ/mol)
O=C(Nc1nn[nH]n1)[C@H]1C[C@@H]2CCOC[C@@H]2CN1	0.0
O=C(Nc1nn[nH]n1)[C@H]1C[C@H]2CCOC[C@@H]2CN1	0.2
O=C(Nc1nn[nH]n1)[C@H]1C[C@H]2CCOC[C@H]2CN1	3.1
O=C(Nc1nn[nH]n1)[C@H]1C[C@@H]2CCOC[C@H]2CN1	5.7